Fish of single atoms of C and H, C6H8, computed

Start (Å):
C 2.95 0.09 -0.05
C 1.05 0.98 -0.08
H 0.10 1.43 -0.06
C -0.64 0.90 0.03
H -1.51 0.34 0.03
H -2.27 -0.39 0.01
H -2.97 -1.01 0.03
C -2.98 0.05 0.00
C -3.20 1.04 0.05
H -2.22 0.47 -0.00
H -0.77 -0.88 0.03
C 0.23 -1.41 -0.03
H 1.17 -0.97 -0.10
H 2.07 -0.46 -0.09

Relaxed: C3H3, CH3 and C2H2
Energy released: 3822 kJ/mol, ±2%

Heated to 2200 K, 1.5 ps at each temperature: C4H6 and C2H2